Conformers of C=C(C)COCOCc1cccs1 (calculated, gas phase, atoms numbered as in the SMILES, hydrogens last, ±0.004 eV)

conformer: shape, ΔE (eV)
1: C1-C2-C4-O5 0°; C2-C4-O5-C6 180°; C4-O5-C6-O7 65°; O5-C6-O7-C8 60°; C6-O7-C8-C9 62°, 0.000
2: C1-C2-C4-O5 -126°; C2-C4-O5-C6 -178°; C4-O5-C6-O7 -66°; O5-C6-O7-C8 -64°; C6-O7-C8-C9 -177°, 0.006
3: C1-C2-C4-O5 -125°; C2-C4-O5-C6 178°; C4-O5-C6-O7 -66°; O5-C6-O7-C8 -67°; C6-O7-C8-C9 161°, 0.009
4: C1-C2-C4-O5 7°; C2-C4-O5-C6 84°; C4-O5-C6-O7 70°; O5-C6-O7-C8 63°; C6-O7-C8-C9 64°, 0.012
5: C1-C2-C4-O5 126°; C2-C4-O5-C6 177°; C4-O5-C6-O7 66°; O5-C6-O7-C8 65°; C6-O7-C8-C9 178°, 0.044